**Computed deprotonation enthalpies (gas phase, 298.15 K, from a machine-learned potential, ±2 kJ/mol)**

**COC(=O)c1nc(-c2ccccc2)c[nH]1**

ion formed,atom,deprotonation enthalpy (kJ/mol)
COC(=O)c1nc(-c2ccccc2)c[n-]1,N,1407

**C=CC(OC(=O)CC(F)(F)F)c1ccc(Cl)cc1**

ion formed,atom,deprotonation enthalpy (kJ/mol)
C=CC(OC(=O)[CH-]C(F)(F)F)c1ccc(Cl)cc1,C,1442

**CCC(C#N)C(=O)NCOC(C)=O**

ion formed,atom,deprotonation enthalpy (kJ/mol)
CC[C-](C#N)C(=O)NCOC(C)=O,C,1422
CCC(C#N)C(=O)[N-]COC(C)=O,N,1431
[CH2-]C(=O)OCNC(=O)C(C#N)CC,C,1495

**O=[N+]([O-])COc1cccc(Cl)c1**

ion formed,atom,deprotonation enthalpy (kJ/mol)
O=[N+]([O-])[CH-]Oc1cccc(Cl)c1,C,1447

**C=CCC(=CC(=O)O)C1CC1**

ion formed,atom,deprotonation enthalpy (kJ/mol)
C=CCC(=CC(=O)[O-])C1CC1,O,1433

**C=NOC(=O)Cc1ccncc1**

ion formed,atom,deprotonation enthalpy (kJ/mol)
C=NOC(=O)[CH-]c1ccncc1,C,1421

**CC#C[SiH2]COC(C)=O**

ion formed,atom,deprotonation enthalpy (kJ/mol)
[CH2-]C(=O)OC[SiH2]C#CC,C,1547

**N#CCC1OC1CCO**

ion formed,atom,deprotonation enthalpy (kJ/mol)
N#CCC1OC1CC[O-],O,1502

**C#CCC(F)CC1CCC1**

ion formed,atom,deprotonation enthalpy (kJ/mol)
[C-]#CCC(F)CC1CCC1,C,1565